# Heats of reaction, calculated (isolated molecules, 298.15 K, ±0.6 kcal/mol)

reaction                                                ΔH (kcal/mol)  ΔG (kcal/mol)  log10 K
CCC=CCC1CCC1 + ClCl ⇌ CCC=CC(Cl)C1CCC1 + Cl             -31.9          -31.4          23.0
CCC=CCC1CCC1 + Cl ⇌ CCC(Cl)CCC1CCC1                     -16.1          -4.9           3.6
CCC=CCC1CCC1 + O ⇌ CCC(O)CCC1CCC1                       -9.7           1.7            -1.2
CCC=CCC1CCC1 + [H][H] ⇌ CCC=CCCCCC                      -33.6          -26.6          19.5
CCC=CCC1CCC1 + ClCl ⇌ CCC=CCC1(Cl)CCC1 + Cl             -34.2          -33.1          24.3
CCC=CCC1CCC1 + Cl ⇌ CCCC(Cl)CC1CCC1                     -15.9          -4.7           3.4
CCC=CCC1CCC1 + BrBr ⇌ CCC(Br)C(Br)CC1CCC1               -30.4          -18.1          13.3
CCC=CCC1CCC1 + C=CC=C ⇌ CCC1CC=CCC1CC1CCC1              -37.4          -21.9          16.1
CCC=CCCC + [H][H] ⇌ CCCCCCC                             -28.0          -18.9          13.9
CCC=CCCC + C ⇌ CC + CCC=CCC                             2.8            2.4            -1.8
CCC=CCCC + O ⇌ CCCCC(O)CC                               -9.2           2.2            -1.6
CCC=CCCC + Br ⇌ CCCC(Br)CCC                             -17.8          -6.5           4.8
CCC=CCCC + O ⇌ CCCC(O)CCC                               -10.0          1.3            -1.0
CCC=CCCC + Br ⇌ CCCCC(Br)CC                             -18.0          -7.1           5.2
CCC=CCCC + C=CC=C ⇌ CCCC1CC=CCC1CC                      -37.2          -21.7          15.9
CCC=CCCC + BrBr ⇌ CCCC(Br)C(Br)CC                       -30.6          -18.3          13.4
CCC=CCNC(C)=O + Br ⇌ CCC(Br)CCNC(C)=O                   -19.9          -8.4           6.1
CCC=CCNC(C)=O + O ⇌ CCC(O)CCNC(C)=O                     -12.3          -0.5           0.4
CCC=CCNC(C)=O + ClCl ⇌ CC(=O)NCC=CCCCl + Cl             -28.6          -27.9          20.4
CCC=CCNC(C)=O + Cl ⇌ CCCC(Cl)CNC(C)=O                   -17.6          -6.6           4.8
CCC=CCNC(C)=O + O ⇌ CC(=O)O + CCC=CCN                   5.7            4.4            -3.2
CCC=CCNC(C)=O + C ⇌ C=CCC + CCNC(C)=O                   4.4            2.2            -1.6
CCC=CCNC(C)=O + O ⇌ CCCC(O)CNC(C)=O                     -12.6          -0.3           0.2
CCC=CCNC(C)=O + BrBr ⇌ CCC(Br)C(Br)CNC(C)=O             -31.2          -18.9          13.9
CCC=CCO + ClCl ⇌ CCC=CC(O)Cl + Cl                       -33.4          -32.5          23.8
CCC=CCO + O ⇌ CCC(O)CCO                                 -11.9          0.2            -0.1
CCC=CCO + BrBr ⇌ CCC(Br)C(Br)CO                         -31.1          -18.5          13.6
CCC=CCO ⇌ CCC=CC=O + [H][H]                             13.1           5.1            -3.7
CCC=CCO + C=CC=C ⇌ CCC1CC=CCC1CO                        -38.2          -22.7          16.6
CCC=CCO + [H][H] ⇌ CCCCCO                               -28.1          -19.3          14.1
CCC=CCO + Br ⇌ CCC(Br)CCO                               -18.7          -7.4           5.4
CCC=CCO + Cl ⇌ CCC(Cl)CCO                               -17.0          -5.9           4.3
CCC=CCS(C)(=O)=O + [H][H] ⇌ CCCCCS(C)(=O)=O             -27.4          -18.9          13.9
CCC=CCS(C)(=O)=O + Br ⇌ CCC(Br)CCS(C)(=O)=O             -17.0          -5.9           4.3
CCC=CCS(C)(=O)=O + Cl ⇌ CCC(Cl)CCS(C)(=O)=O             -15.3          -3.8           2.8
CCC=CCS(C)(=O)=O + C ⇌ C=CCC + CCS(C)(=O)=O             5.5            3.4            -2.5
CCC=CCS(C)(=O)=O + O ⇌ CCCC(O)CS(C)(=O)=O               -10.4          1.5            -1.1
CCC=CCS(C)(=O)=O + BrBr ⇌ CCC(Br)C(Br)CS(C)(=O)=O       -26.6          -14.0          10.3
CCC=CCS(C)(=O)=O + Br ⇌ CCCC(Br)CS(C)(=O)=O             -14.7          -3.3           2.4
CCC=CCS(C)(=O)=O + ClCl ⇌ CCC=CC(Cl)S(C)(=O)=O + Cl     -24.9          -23.9          17.5
CCC=CN[N+](=O)[O-] + Cl ⇌ CCCC(Cl)N[N+](=O)[O-]         -14.9          -3.8           2.8
CCC=CN[N+](=O)[O-] + C=CC=C ⇌ CCC1CC=CCC1N[N+](=O)[O-]  -40.0          -24.5          17.9
CCC=CN[N+](=O)[O-] + Cl ⇌ CCC(Cl)CN[N+](=O)[O-]         -15.4          -3.9           2.8
CCC=CN[N+](=O)[O-] + O ⇌ CCCC(O)N[N+](=O)[O-]           -14.5          -2.3           1.7
CCC=CN[N+](=O)[O-] + BrBr ⇌ CCC(Br)C(Br)N[N+](=O)[O-]   -28.0          -15.6          11.4
CCC=CN[N+](=O)[O-] + Br ⇌ CCC(Br)CN[N+](=O)[O-]         -17.2          -5.5           4.0
CCC=CN[N+](=O)[O-] + C ⇌ C=CN[N+](=O)[O-] + CCC         4.5            3.2            -2.3
CCC=CN[N+](=O)[O-] + Br ⇌ CCCC(Br)N[N+](=O)[O-]         -16.6          -5.6           4.1
CCCC=CBr + Br ⇌ CCCCC(Br)Br                             -14.4          -4.1           3.0
CCCC=CBr + O ⇌ CCCCC(O)Br                               -13.4          -2.6           1.9
CCCC=CBr + Br ⇌ CCCC(Br)CBr                             -19.1          -8.6           6.3
CCCC=CBr + Cl ⇌ CCCC=CCl + Br                           1.3            1.2            -0.9
CCCC=CBr + ClCl ⇌ CCC(Cl)C=CBr + Cl                     -30.1          -29.5          21.6
CCCC=CBr + C=CC=C ⇌ CCCC1CC=CCC1Br                      -42.2          -27.3          20.0
CCCC=CBr + BrBr ⇌ CCCC(Br)C(Br)Br                       -25.5          -14.2          10.4
CCCC=CBr + Cl ⇌ CCCC(Cl)CBr                             -16.9          -6.4           4.7
CCCC=CC(=O)OC + Cl ⇌ CCCC(Cl)CC(=O)OC                   -13.9          -2.8           2.1
CCCC=CC(=O)OC + Cl ⇌ CCCCC(Cl)C(=O)OC                   -9.4           1.2            -0.9
CCCC=CC(=O)OC + ClCl ⇌ CCC(Cl)C=CC(=O)OC + Cl           -29.8          -29.1          21.3
CCCC=CC(=O)OC + O ⇌ CCCC=CC(=O)O + CO                   4.9            3.7            -2.7
CCCC=CC(=O)OC + O ⇌ CCCC(O)CC(=O)OC                     -11.5          0.3            -0.2
CCCC=CC(=O)OC + BrBr ⇌ CCCC(Br)C(Br)C(=O)OC             -24.4          -12.5          9.2
CCCC=CC(=O)OC + O ⇌ CCCCC(O)C(=O)OC                     -8.8           2.6            -1.9
CCCC=CC(=O)OC + C ⇌ C=CCCC + COC(C)=O                   5.8            3.1            -2.3
CCCC=CC(=O)OO + Br ⇌ CCCCC(Br)C(=O)OO                   -11.0          -0.2           0.2
CCCC=CC(=O)OO + [H][H] ⇌ CCCC=CC(=O)O + O               -77.9          -80.5          59.0
CCCC=CC(=O)OO + [H][H] ⇌ CCCCCC(=O)OO                   -26.8          -18.3          13.4
CCCC=CC(=O)OO + Br ⇌ CCCC(Br)CC(=O)OO                   -15.1          -4.1           3.0
CCCC=CC(=O)OO + ClCl ⇌ CCC(Cl)C=CC(=O)OO + Cl           -29.2          -28.4          20.8
CCCC=CC(=O)OO + Cl ⇌ CCCC(Cl)CC(=O)OO                   -13.2          -2.3           1.7
CCCC=CC(=O)OO + CSC ⇌ CCCC=CC(=O)O + CS(C)=O            -47.4          -47.4          34.7
CCCC=CC(=O)OO + ClCl ⇌ CC(Cl)CC=CC(=O)OO + Cl           -30.8          -29.9          21.9
CCCC=CC(C)(C)C + BrBr ⇌ CCCC(Br)C(Br)C(C)(C)C           -25.7          -13.4          9.8
CCCC=CC(C)(C)C + O ⇌ CCCCC(O)C(C)(C)C                   -8.8           2.5            -1.8
CCCC=CC(C)(C)C + C ⇌ C=CC(C)(C)C + CCCC                 4.9            3.6            -2.6
CCCC=CC(C)(C)C + C=CC=C ⇌ CCCC1CC=CCC1C(C)(C)C          -32.6          -16.4          12.0
CCCC=CC(C)(C)C + [H][H] ⇌ CCCCCC(C)(C)C                 -27.6          -19.0          13.9
CCCC=CC(C)(C)C + ClCl ⇌ CC(C)(C)C=CCCCCl + Cl           -29.7          -28.4          20.8
CCCC=CC(C)(C)C + Cl ⇌ CCCCC(Cl)C(C)(C)C                 -14.6          -3.6           2.7
CCCC=CC(C)(C)C + C ⇌ CC(C)C + CC=CCCC                   4.4            2.3            -1.7
CCCC=CC(C)C + C=CC=C ⇌ CCCC1CC=CCC1C(C)C                -36.2          -20.5          15.0
CCCC=CC(C)C + Br ⇌ CCCC(Br)CC(C)C                       -18.0          -6.8           5.0
CCCC=CC(C)C + BrBr ⇌ CCCC(Br)C(Br)C(C)C                 -29.7          -17.4          12.8
CCCC=CC(C)C + ClCl ⇌ CC(C)C=CCC(C)Cl + Cl               -32.0          -31.2          22.8
CCCC=CC(C)C + [H][H] ⇌ CCCCCC(C)C                       -27.6          -18.9          13.8
CCCC=CC(C)C + Cl ⇌ CCCCC(Cl)C(C)C                       -15.5          -4.5           3.3
CCCC=CC(C)C + C ⇌ CC + CCC=CC(C)C                       2.8            2.0            -1.5
CCCC=CC(C)C + ClCl ⇌ CC(C)C=CCCCCl + Cl                 -29.6          -28.5          20.9
CCCC=CC=O + Cl ⇌ CCCCC(Cl)C=O                           -9.4           1.2            -0.9
CCCC=CC=O + Br ⇌ CCCC(Br)CC=O                           -13.7          -2.4           1.8
CCCC=CC=O + C ⇌ CC + CCC=CC=O                           2.6            2.2            -1.6
CCCC=CC=O + C=CC=C ⇌ CCCC1CC=CCC1C=O                    -34.8          -19.8          14.5
CCCC=CC=O + OO ⇌ CCCC=CC(=O)O + O                       -86.8          -85.5          62.6
CCCC=CC=O + O ⇌ CCCCC(O)C=O                             -7.7           3.8            -2.8
CCCC=CC=O + ClCl ⇌ CC(Cl)CC=CC=O + Cl                   -31.3          -30.5          22.3
CCCC=CC=O + CN ⇌ CCCC=CC=NC + O                         -5.2           -3.8           2.8